# Enthalpies of homolysis, calculated (gas phase, 298.15 K, ±0.5 kcal/mol)

## Nc1cccc(C2CC2)c1

bond: radicals formed; enthalpy of homolysis (kcal/mol)
- N-H: [NH]c1cccc(C2CC2)c1 + [H]; 90.7
- C-H: Nc1cccc([C]2CC2)c1 + [H]; 97.8
- C-N: [NH2] + [c]1cccc(C2CC2)c1; 103.8
- C-H: Nc1cccc(C2[CH]C2)c1 + [H]; 108.1
- C-C: Nc1c[c]ccc1 + [CH]1CC1; 112.3
- C-H: Nc1c[c]cc(C2CC2)c1 + [H]; 112.3
- C-H: Nc1[c]c(C2CC2)ccc1 + [H]; 112.7
- C-H: Nc1cc[c]c(C2CC2)c1 + [H]; 113.1
- C-H: Nc1[c]ccc(C2CC2)c1 + [H]; 113.6

## Nc1cccc(C=O)c1

- C-H: Nc1cccc([C]=O)c1 + [H]; 91.1
- N-H: [NH]c1cccc(C=O)c1 + [H]; 92.2
- C-C: Nc1c[c]ccc1 + [CH]=O; 99.4
- C-N: [NH2] + O=Cc1c[c]ccc1; 104.9
- C-H: Nc1c[c]cc(C=O)c1 + [H]; 112.8
- C-H: Nc1[c]ccc(C=O)c1 + [H]; 113.3
- C-H: Nc1cc[c]c(C=O)c1 + [H]; 114.4
- C-H: Nc1[c]c(C=O)ccc1 + [H]; 114.5

## Nc1cccc(CO)c1

- C-O: [CH2]c1cccc(N)c1 + [OH]; 81.6
- C-H: Nc1cccc([CH]O)c1 + [H]; 83.4
- N-H: [NH]c1cccc(CO)c1 + [H]; 91.0
- C-C: Nc1c[c]ccc1 + [CH2]O; 99.1
- C-N: [NH2] + OCc1c[c]ccc1; 104.2
- O-H: Nc1cccc(C[O])c1 + [H]; 104.8
- C-H: Nc1c[c]cc(CO)c1 + [H]; 112.4
- C-H: Nc1[c]ccc(CO)c1 + [H]; 113.4
- C-H: Nc1cc[c]c(CO)c1 + [H]; 113.7
- C-H: Nc1[c]c(CO)ccc1 + [H]; 113.9

## O=C(O)c1cccc(Br)c1

- C-Br: O=C(O)c1c[c]ccc1 + [Br]; 81.8
- C-C: O=[C]O + Brc1c[c]ccc1; 106.2
- C-O: O=[C]c1cccc(Br)c1 + [OH]; 109.8
- O-H: [O]C(=O)c1cccc(Br)c1 + [H]; 110.0
- C-H: O=C(O)c1c[c]cc(Br)c1 + [H]; 113.2
- C-H: O=C(O)c1cc[c]c(Br)c1 + [H]; 114.2
- C-H: O=C(O)c1[c]ccc(Br)c1 + [H]; 114.6
- C-H: O=C(O)c1[c]c(Br)ccc1 + [H]; 115.2